**Computed conformers (isolated molecules, atoms numbered as in the SMILES, hydrogens last, machine-learned potential, ±0.4 kJ/mol)**

NC(=O)CBCO

{"conformer": "1", "shape": "H8-N1-C2-O3 175°; N1-C2-C4-B5 -64°; C2-C4-B5-C6 86°; C4-B5-C6-O7 -2°; B5-C6-O7-H15 176°; hydrogen bond N1-H···O7 2.04 Å", "energy_above_the_lowest_kj_per_mol": 0.0}
{"conformer": "2", "shape": "H8-N1-C2-O3 11°; N1-C2-C4-B5 90°; C2-C4-B5-C6 124°; C4-B5-C6-O7 175°; B5-C6-O7-H15 176°", "energy_above_the_lowest_kj_per_mol": 16.9}
{"conformer": "3", "shape": "H8-N1-C2-O3 -177°; N1-C2-C4-B5 102°; C2-C4-B5-C6 172°; C4-B5-C6-O7 -2°; B5-C6-O7-H15 50°", "energy_above_the_lowest_kj_per_mol": 19.6}

15
NC(=O)CBCO conformer 1, 0.0 kJ/mol
N -0.5751 1.1345 1.3180
C -1.5574 0.6666 0.5031
O -2.6176 1.2374 0.3498
C -1.1940 -0.6190 -0.2383
B 0.0003 -0.3098 -1.2009
C 1.4885 -0.3636 -0.7295
O 1.6252 -0.6820 0.6602
H 0.2584 0.5919 1.4787
H -0.7842 1.9324 1.8890
H -2.0931 -0.9411 -0.7531
H -0.8961 -1.3594 0.5064
H -0.1822 -0.0039 -2.3383
H 1.9948 -1.1149 -1.3513
H 1.9759 0.5905 -0.9632
H 2.5565 -0.7595 0.8695

15
NC(=O)CBCO conformer 2, 16.9 kJ/mol
N -2.3249 0.6966 -1.2464
C -1.6672 -0.3438 -0.6597
O -2.2393 -1.1680 0.0259
C -0.1760 -0.4010 -0.9028
B 0.5786 0.4015 0.2197
C 1.6643 -0.3133 1.0693
O 2.3439 0.5563 1.9640
H -3.2706 0.8610 -0.9524
H -1.8128 1.4626 -1.6395
H 0.1160 -1.4482 -0.9458
H 0.0627 0.0699 -1.8619
H 0.2906 1.5404 0.4230
H 1.1239 -1.1103 1.6067
H 2.3631 -0.8399 0.4047
H 2.9476 0.0361 2.4952

15
NC(=O)CBCO conformer 3, 19.6 kJ/mol
N -0.3078 -0.0586 2.6627
C -0.9824 0.2973 1.5351
O -2.1963 0.3545 1.5025
C -0.1404 0.5566 0.3170
B -0.1406 -0.6373 -0.7012
C 0.5108 -0.5042 -2.1101
O 1.0798 0.7525 -2.4736
H 0.6913 -0.0671 2.7074
H -0.8403 -0.2670 3.4867
H -0.5487 1.4255 -0.2061
H 0.8933 0.8177 0.5726
H -0.6363 -1.6845 -0.4203
H 1.2326 -1.3207 -2.2581
H -0.2759 -0.7048 -2.8457
H 1.6607 1.0403 -1.7688

NC(=O)C1(/N=N/c2cnnc3ncccc23)CCCCCC1

{"conformer": "1", "shape": "H23-N1-C2-O3 1°; N1-C2-C4-N5 -17°; C2-C4-N5-N6 -139°; N5-N6-C7-C8 32°", "energy_above_the_lowest_kj_per_mol": 0.0}
{"conformer": "2", "shape": "H23-N1-C2-O3 2°; N1-C2-C4-N5 -20°; C2-C4-N5-N6 -141°; N5-N6-C7-C8 -36°", "energy_above_the_lowest_kj_per_mol": 1.0}
{"conformer": "3", "shape": "H23-N1-C2-O3 -1°; N1-C2-C4-N5 9°; C2-C4-N5-N6 151°; N5-N6-C7-C8 -36°", "energy_above_the_lowest_kj_per_mol": 2.4}
{"conformer": "4", "shape": "H23-N1-C2-O3 13°; N1-C2-C4-N5 68°; C2-C4-N5-N6 27°; N5-N6-C7-C8 26°", "energy_above_the_lowest_kj_per_mol": 10.5}
{"conformer": "5", "shape": "H23-N1-C2-O3 10°; N1-C2-C4-N5 58°; C2-C4-N5-N6 41°; N5-N6-C7-C8 -17°", "energy_above_the_lowest_kj_per_mol": 11.0}

Cc1c(C#N)n[nH]c1NN

{"conformer": "1", "shape": "N7-C8-N9-N10 -23°; C8-N9-N10-H16 148°", "energy_above_the_lowest_kj_per_mol": 0.0}
{"conformer": "2", "shape": "N7-C8-N9-N10 95°; C8-N9-N10-H16 29°", "energy_above_the_lowest_kj_per_mol": 8.9}
{"conformer": "3", "shape": "N7-C8-N9-N10 37°; C8-N9-N10-H16 32°", "energy_above_the_lowest_kj_per_mol": 9.4}
{"conformer": "4", "shape": "N7-C8-N9-N10 123°; C8-N9-N10-H16 89°", "energy_above_the_lowest_kj_per_mol": 13.2}
{"conformer": "5", "shape": "N7-C8-N9-N10 -135°; C8-N9-N10-H16 89°", "energy_above_the_lowest_kj_per_mol": 17.7}

17
Cc1c(C#N)n[nH]c1NN conformer 1, 0.0 kJ/mol
C -1.0177 1.0768 1.4174
C -0.6946 0.3379 0.1631
C -1.5581 -0.0448 -0.8891
C -2.9637 0.1958 -0.9403
N -4.0988 0.4233 -0.9150
N -0.9363 -0.6855 -1.8785
N 0.3428 -0.7159 -1.4658
C 0.5314 -0.1250 -0.2689
N 1.7952 0.0130 0.2965
N 2.7273 -0.9295 -0.2098
H -0.5391 2.0560 1.4413
H -2.0922 1.2295 1.4962
H -0.6992 0.5261 2.3040
H 1.0524 -1.1628 -2.0170
H 1.7500 0.0560 1.3050
H 3.6374 -0.4942 -0.2135
H 2.7634 -1.7567 0.3743

17
Cc1c(C#N)n[nH]c1NN conformer 2, 8.9 kJ/mol
C -1.0340 1.2310 -0.9408
C -0.5847 -0.0116 -0.2508
C -0.9920 -1.3430 -0.4970
C -1.9382 -1.7658 -1.4772
N -2.7123 -2.0392 -2.2935
N -0.3837 -2.2274 0.2979
N 0.4046 -1.4715 1.0595
C 0.3280 -0.1452 0.7765
N 1.1250 0.7702 1.4788
N 2.3583 1.1189 0.8323
H -0.8552 1.1689 -2.0133
H -0.4993 2.0994 -0.5589
H -2.1002 1.3986 -0.7956
H 0.9543 -1.8940 1.7865
H 0.6229 1.6278 1.6494
H 2.2543 1.0392 -0.1744
H 3.0522 0.4435 1.1207

17
Cc1c(C#N)n[nH]c1NN conformer 3, 9.4 kJ/mol
C -0.3437 -0.6688 1.9160
C -0.5148 -0.0908 0.5524
C -1.6131 0.6266 0.0257
C -2.8043 0.9650 0.7355
N -3.7421 1.2073 1.3697
N -1.4439 1.0010 -1.2409
N -0.2260 0.5125 -1.5433
C 0.3616 -0.1408 -0.5132
N 1.5895 -0.7770 -0.6348
N 2.5718 -0.1698 -1.4535
H 0.6507 -0.4609 2.3134
H -0.4855 -1.7495 1.9174
H -1.0696 -0.2374 2.6021
H 0.1349 0.6497 -2.4686
H 1.9848 -1.0005 0.2645
H 2.4860 0.8409 -1.4437
H 2.4637 -0.5074 -2.3987

17
Cc1c(C#N)n[nH]c1NN conformer 4, 13.2 kJ/mol
C -1.1098 1.1810 -0.6639
C -0.3995 0.2743 0.2826
C -0.8283 -0.1843 1.5488
C -2.0770 0.1212 2.1686
N -3.1062 0.4098 2.6133
N 0.0751 -0.9427 2.1701
N 1.0843 -0.9993 1.2882
C 0.8598 -0.2781 0.1592
N 1.7960 -0.1448 -0.8623
N 1.3802 -0.5539 -2.1629
H -0.4258 1.9271 -1.0677
H -1.9161 1.7025 -0.1520
H -1.5484 0.6362 -1.5004
H 1.9087 -1.5189 1.5299
H 2.6758 -0.5884 -0.6495
H 0.9510 0.2424 -2.6124
H 0.6800 -1.2841 -2.0898

O=C(C[SiH3])SCF

{"conformer": "1", "shape": "O1-C2-C3-Si4 -81°; O1-C2-S5-C6 6°; C2-S5-C6-F7 90°", "energy_above_the_lowest_kj_per_mol": 0.0}
{"conformer": "2", "shape": "O1-C2-C3-Si4 78°; O1-C2-S5-C6 1°; C2-S5-C6-F7 89°", "energy_above_the_lowest_kj_per_mol": 0.8}
{"conformer": "3", "shape": "O1-C2-C3-Si4 76°; O1-C2-S5-C6 -1°; C2-S5-C6-F7 174°", "energy_above_the_lowest_kj_per_mol": 12.6}
{"conformer": "4", "shape": "O1-C2-C3-Si4 -1°; O1-C2-S5-C6 0°; C2-S5-C6-F7 180°", "energy_above_the_lowest_kj_per_mol": 16.9}

14
O=C(C[SiH3])SCF conformer 1, 0.0 kJ/mol
O -0.9635 -0.9781 0.9358
C 0.0287 -0.3908 0.5916
C 0.4088 0.9748 1.0660
Si -0.5219 2.3052 0.0971
S 1.1971 -1.0642 -0.5966
C 0.3006 -2.5397 -1.0587
F -0.5319 -2.3092 -2.1301
H 0.1307 1.0627 2.1162
H 1.4807 1.1428 0.9579
H -0.1082 3.6205 0.6183
H -1.9692 2.1183 0.2849
H -0.1767 2.2030 -1.3310
H 1.0275 -3.2958 -1.3426
H -0.3027 -2.8494 -0.2089

14
O=C(C[SiH3])SCF conformer 2, 0.8 kJ/mol
O -0.5818 -0.5465 1.3856
C -0.4044 -0.4048 0.2036
C -1.1922 0.5281 -0.6617
Si -0.6094 2.3109 -0.4399
S 0.8945 -1.2584 -0.6949
C 1.5865 -2.2060 0.6539
F 0.9604 -3.4235 0.7868
H -1.1101 0.2508 -1.7128
H -2.2374 0.4727 -0.3564
H -1.3939 3.1695 -1.3452
H 0.8213 2.4040 -0.7818
H -0.8190 2.7261 0.9562
H 2.6367 -2.3796 0.4332
H 1.4487 -1.6433 1.5733

14
O=C(C[SiH3])SCF conformer 3, 12.6 kJ/mol
O 0.1536 -0.9852 -1.2224
C -0.3565 -0.1916 -0.4662
C -1.1282 -0.5749 0.7585
Si 0.0348 -1.1239 2.1413
S -0.2012 1.5625 -0.6900
C 0.8503 1.4931 -2.1684
F 0.9930 2.7782 -2.6252
H -1.7391 0.2563 1.1116
H -1.7772 -1.4134 0.5043
H -0.7695 -1.3626 3.3532
H 0.7292 -2.3591 1.7448
H 1.0176 -0.0558 2.3980
H 1.8262 1.0913 -1.9136
H 0.3670 0.8849 -2.9260

14
O=C(C[SiH3])SCF conformer 4, 16.9 kJ/mol
O -0.7977 0.8544 0.0738
C -0.1589 -0.1679 -0.0387
C 1.3398 -0.2332 0.0960
Si 2.0726 1.4690 0.4373
S -0.9338 -1.7234 -0.3788
C -2.6392 -1.0990 -0.4364
F -3.4539 -2.1694 -0.7027
H 1.5914 -0.9321 0.8972
H 1.7593 -0.6595 -0.8181
H 1.7727 2.3838 -0.6757
H 3.5355 1.3031 0.5469
H 1.5508 2.0064 1.7038
H -2.9052 -0.6692 0.5242
H -2.7335 -0.3632 -1.2288

C[C@@H](CCN(C)C)C(F)(F)F

{"conformer": "1", "shape": "C1-C2-C3-C4 -60°; C2-C3-C4-N5 -51°; C3-C4-N5-C6 -67°; C1-C2-C8-F9 57°", "energy_above_the_lowest_kj_per_mol": 0.0}
{"conformer": "2", "shape": "C1-C2-C3-C4 -161°; C2-C3-C4-N5 53°; C3-C4-N5-C6 68°; C1-C2-C8-F9 -63°", "energy_above_the_lowest_kj_per_mol": 5.6}
{"conformer": "3", "shape": "C1-C2-C3-C4 -87°; C2-C3-C4-N5 60°; C3-C4-N5-C6 69°; C1-C2-C8-F9 55°", "energy_above_the_lowest_kj_per_mol": 6.0}
{"conformer": "4", "shape": "C1-C2-C3-C4 -64°; C2-C3-C4-N5 -169°; C3-C4-N5-C6 171°; C1-C2-C8-F9 177°", "energy_above_the_lowest_kj_per_mol": 7.4}
{"conformer": "5", "shape": "C1-C2-C3-C4 -175°; C2-C3-C4-N5 172°; C3-C4-N5-C6 -74°; C1-C2-C8-F9 170°", "energy_above_the_lowest_kj_per_mol": 10.9}

O=C(/C=C/F)CCO

{"conformer": "1", "shape": "O1-C2-C3-C4 0°; O1-C2-C6-C7 -4°; C2-C6-C7-O8 63°; C6-C7-O8-H15 -67°; hydrogen bond O8-H···O1 2.16 Å", "energy_above_the_lowest_kj_per_mol": 0.0}
{"conformer": "2", "shape": "O1-C2-C3-C4 -179°; O1-C2-C6-C7 -4°; C2-C6-C7-O8 64°; C6-C7-O8-H15 -67°; hydrogen bond O8-H···O1 2.15 Å", "energy_above_the_lowest_kj_per_mol": 1.0}
{"conformer": "3", "shape": "O1-C2-C3-C4 1°; O1-C2-C6-C7 0°; C2-C6-C7-O8 -180°; C6-C7-O8-H15 179°", "energy_above_the_lowest_kj_per_mol": 10.4}
{"conformer": "4", "shape": "O1-C2-C3-C4 180°; O1-C2-C6-C7 0°; C2-C6-C7-O8 -180°; C6-C7-O8-H15 -179°", "energy_above_the_lowest_kj_per_mol": 10.9}
{"conformer": "5", "shape": "O1-C2-C3-C4 -167°; O1-C2-C6-C7 80°; C2-C6-C7-O8 70°; C6-C7-O8-H15 -174°", "energy_above_the_lowest_kj_per_mol": 11.0}

15
O=C(/C=C/F)CCO conformer 1, 0.0 kJ/mol
O -0.9847 -0.9983 -0.3103
C 0.0295 -0.4202 0.0409
C 1.1290 -1.1204 0.7401
C 1.0142 -2.4185 1.0016
F 1.9746 -3.0931 1.6260
C 0.2299 1.0545 -0.2070
C -0.9049 1.6715 -1.0027
O -2.1326 1.6087 -0.3066
H 2.0145 -0.5760 1.0347
H 0.1584 -3.0223 0.7390
H 1.1877 1.1904 -0.7179
H 0.3225 1.5468 0.7653
H -0.7000 2.7255 -1.1771
H -0.9825 1.1767 -1.9742
H -2.3556 0.6747 -0.2518

15
O=C(/C=C/F)CCO conformer 2, 1.0 kJ/mol
O -0.7814 1.6348 -0.2932
C -0.5689 0.5233 0.1605
C -1.3836 0.0396 1.2887
C -1.1973 -1.1508 1.8508
F -1.9449 -1.5581 2.8740
C 0.5206 -0.3575 -0.4128
C 1.1866 0.2795 -1.6207
O 1.8656 1.4707 -1.2859
H -2.1507 0.7058 1.6567
H -0.4579 -1.8831 1.5626
H 0.0911 -1.3253 -0.6842
H 1.2661 -0.5398 0.3648
H 1.9331 -0.4013 -2.0240
H 0.4393 0.4610 -2.3969
H 1.1822 2.1012 -1.0405

15
O=C(/C=C/F)CCO conformer 3, 10.4 kJ/mol
O -1.0166 -0.4766 1.1978
C -0.4042 0.2527 0.4413
C -0.5251 1.7291 0.4954
C -1.3040 2.2879 1.4152
F -1.4420 3.6086 1.5057
C 0.5299 -0.2863 -0.6097
C 0.6065 -1.7933 -0.6142
O 1.5245 -2.1505 -1.6393
H 0.0204 2.3418 -0.2077
H -1.8764 1.7404 2.1488
H 1.5227 0.1411 -0.4458
H 0.2051 0.0783 -1.5877
H -0.3818 -2.2158 -0.8031
H 0.9416 -2.1523 0.3604
H 1.5995 -3.1052 -1.6573

15
O=C(/C=C/F)CCO conformer 4, 10.9 kJ/mol
O -1.8886 -0.3168 0.7044
C -0.7013 -0.0548 0.7444
C -0.0661 0.2434 2.0429
C 1.2248 0.5365 2.1627
F 1.7695 0.7976 3.3504
C 0.1395 -0.0315 -0.5104
C -0.6668 -0.3656 -1.7437
O 0.2358 -0.3118 -2.8407
H -0.7046 0.2122 2.9140
H 1.9433 0.5944 1.3584
H 0.9624 -0.7420 -0.4086
H 0.5924 0.9554 -0.6269
H -1.1094 -1.3577 -1.6428
H -1.4795 0.3523 -1.8633
H -0.2512 -0.5118 -3.6408